A distorted molecule: calculated positions (Å) and forces (eV/Å, ±0.009); atoms in the order of the SMILES, hydrogens last

## O=C(NS)Nc1ccncc1

Energy above the relaxed shape: 5.873 eV

Positions:
O1 -2.207 -0.431 1.101
C2 -1.063 -0.212 1.481
N3 -1.078 -0.353 3.167
S4 0.257 0.277 3.899
N5 0.022 0.061 0.861
C6 0.202 -0.151 -0.468
C7 1.368 0.573 -1.106
C8 1.596 0.547 -2.287
N9 0.617 0.253 -3.291
C10 -0.607 -0.183 -2.782
C11 -0.675 -0.384 -1.431
H12 -1.999 -0.219 3.442
H13 0.999 -1.021 4.047
H14 0.771 0.406 1.564
H15 1.998 0.837 -0.217
H16 2.488 0.791 -2.754
H17 -0.945 -0.425 -3.622
H18 -1.901 -0.556 -1.120

Forces:
O1 1.656 0.221 -0.535
C2 -6.824 -1.651 5.046
N3 3.367 0.012 -5.226
S4 1.448 -2.147 0.855
N5 3.213 0.563 2.264
C6 3.339 4.245 -3.255
C7 -2.295 -2.266 15.330
C8 -0.333 -0.194 -12.564
N9 -0.100 -0.414 2.509
C10 9.492 3.132 3.452
C11 -9.408 -2.127 1.300
H12 -1.727 0.623 0.790
H13 -1.107 2.290 -0.017
H14 -0.938 -0.832 -1.766
H15 0.457 0.287 -1.602
H16 1.654 0.859 -0.459
H17 -5.577 -2.469 -5.702
H18 3.682 -0.132 -0.418